Conformers (calculated, gas phase, atoms numbered as in the SMILES, hydrogens last, ±0.4 kJ/mol):

O/C=C(\O)CCF

conformer: shape, ΔE (kJ/mol)
- 1: H8-O1-C2-C3 -1°; C2-C3-O4-H10 153°; C2-C3-C5-C6 -117°; C3-C5-C6-F7 -61°, 0.0
- 2: H8-O1-C2-C3 142°; C2-C3-O4-H10 -2°; C2-C3-C5-C6 118°; C3-C5-C6-F7 -66°, 5.8
- 3: H8-O1-C2-C3 145°; C2-C3-O4-H10 -1°; C2-C3-C5-C6 -114°; C3-C5-C6-F7 -178°, 6.3
- 4: H8-O1-C2-C3 146°; C2-C3-O4-H10 -2°; C2-C3-C5-C6 -9°; C3-C5-C6-F7 67°, 9.9
- 5: H8-O1-C2-C3 -1°; C2-C3-O4-H10 142°; C2-C3-C5-C6 110°; C3-C5-C6-F7 173°, 10.5

O/C=C(/O)CCc1ccccc1

- 1: H13-O1-C2-C3 -44°; C2-C3-O4-H15 -1°; C2-C3-C5-C6 95°; C3-C5-C6-C7 -65°; C5-C6-C7-C8 -79°, 0.0
- 2: H13-O1-C2-C3 33°; C2-C3-O4-H15 -137°; C2-C3-C5-C6 -96°; C3-C5-C6-C7 65°; C5-C6-C7-C8 -96°, 4.6
- 3: H13-O1-C2-C3 -158°; C2-C3-O4-H15 136°; C2-C3-C5-C6 -99°; C3-C5-C6-C7 -59°; C5-C6-C7-C8 98°, 5.5
- 4: H13-O1-C2-C3 1°; C2-C3-O4-H15 -3°; C2-C3-C5-C6 109°; C3-C5-C6-C7 178°; C5-C6-C7-C8 92°, 9.9